## Conformers, computed (isolated molecules, atoms numbered as in the SMILES, hydrogens last, machine-learned potential, ±0.4 kJ/mol)

### CC(=O)N1C[C@H]2SCS[C@@H]21

conformer: shape, ΔE (kJ/mol)
1: C1-C2-N4-C5 -156°, 0.0
2: C1-C2-N4-C5 39°, 3.8

### c1coc(C[C@]23NCS[C@]24CCCC[C@H]4CN3)c1

1: O3-C4-C5-C6 -50°; C4-C5-C6-N7 63°; S9 on C10 axial; C6 on C10 equatorial; C16 on C15 equatorial, 0.0
2: O3-C4-C5-C6 -121°; C4-C5-C6-N7 -174°; S9 on C10 axial; C6 on C10 equatorial; C16 on C15 equatorial, 0.3
3: O3-C4-C5-C6 -95°; C4-C5-C6-N7 -172°; S9 on C10 axial; C6 on C10 equatorial; C16 on C15 equatorial, 4.0
4: O3-C4-C5-C6 -83°; C4-C5-C6-N7 -68°; S9 on C10 axial; C6 on C10 equatorial; C16 on C15 equatorial, 4.5
5: O3-C4-C5-C6 110°; C4-C5-C6-N7 47°; S9 on C10 axial; C6 on C10 equatorial; C16 on C15 equatorial, 4.9